## Calculated geometry (isolated molecules, Å, at the energy minimum)

21
C9H11N
H 1.037 -2.067 -0.407
C 0.282 -0.651 -3.585
C -0.756 0.891 -0.597
H 1.240 -1.330 1.968
C -0.022 -0.608 -2.419
H -1.235 -1.185 -0.833
H 1.665 -0.430 -0.313
C -0.001 0.432 1.774
C 0.783 -1.045 -0.125
C 1.155 1.336 1.713
H -1.587 1.234 -1.212
H -0.437 -1.645 1.545
C -0.368 -0.537 -1.001
C -1.131 0.956 0.878
H -0.336 0.418 2.811
H -2.011 0.335 1.062
N 2.067 2.043 1.639
H 0.544 -0.692 -4.613
H 0.088 1.554 -0.797
H -1.387 1.976 1.161
C 0.411 -0.985 1.351
SMILES: C#C[C@@H]1CC[C@H](C#N)CC1

21
C9H11N
H -1.009 -0.654 -1.765
C 1.400 -1.802 -2.087
H -1.434 1.648 -0.930
C -0.859 0.467 0.785
N 1.664 -2.624 -2.856
C -1.228 1.491 1.761
H -0.070 -2.133 0.136
H 1.614 -1.961 0.601
C 0.740 -1.410 0.255
H 1.887 -0.101 -1.008
H 0.117 -0.809 2.229
C 1.031 -0.775 -1.109
H 0.055 0.493 -2.563
C -1.498 2.351 2.561
H 0.250 1.814 -0.466
H -1.707 -0.216 0.670
C -0.174 0.032 -1.603
H 1.182 0.338 1.437
C -0.563 1.093 -0.583
C 0.346 -0.346 1.270
H -1.743 3.105 3.266
SMILES: C#C[C@@H]1CC[C@@H](C#N)CC1

38
C12H18N4O3S
N -0.485 1.142 -3.515
H 2.517 0.640 2.889
O -3.022 -0.263 -0.876
H -1.110 0.030 5.063
H -1.576 -1.146 -2.616
H -0.436 -1.499 3.263
C 0.328 1.313 -4.613
C -1.777 -0.456 1.958
C 0.970 0.499 4.466
H 0.876 -1.846 1.109
H 1.254 -0.126 5.312
H -2.631 -1.077 2.213
H 0.236 -1.627 -4.141
C -0.643 -0.461 2.970
N 0.532 2.210 -5.524
H -0.764 1.946 -2.972
C -1.065 -0.977 0.671
H -0.964 1.407 3.975
C -0.564 0.418 4.205
H 0.809 0.439 -1.996
C 0.468 -0.853 0.909
H 1.767 -1.283 -3.328
H 1.265 1.517 4.713
C 0.543 0.017 2.150
H -2.133 0.565 1.808
N -0.867 -0.745 -2.013
H -1.358 -1.998 0.436
C 0.113 0.036 -2.731
S -1.622 -0.032 -0.718
O -1.100 1.300 -0.603
H 0.331 1.052 1.855
C 1.144 0.179 -4.827
C 1.673 0.010 3.164
H 0.994 -0.447 0.046
H 2.047 -1.008 3.292
C 0.882 -0.833 -3.765
O 1.505 1.607 -6.347
N 1.863 0.352 -5.885
SMILES: O=S(=O)(N[C@H]1Cc2nonc2N1)C1C[C@@H]2CCC[C@H]2C1

38
C12H18N4O3S
H 4.501 -1.350 2.014
C -4.020 1.668 -2.169
H -2.070 3.091 -0.073
C 1.452 -0.528 2.084
O -0.316 1.875 1.061
H -1.455 1.016 -1.102
H -0.415 -1.554 1.621
C -3.524 0.447 -1.472
N -3.972 3.898 -2.074
C 2.396 -1.525 1.397
C 0.611 -0.815 -0.152
H -3.134 -0.330 -2.121
C 3.845 -1.069 1.191
N -4.746 2.018 -3.177
C 1.824 -1.748 -0.039
H 2.387 -2.470 1.941
N -2.809 2.480 -0.386
C 4.238 -1.701 -0.144
H 3.878 0.019 1.098
C -2.412 1.066 -0.581
H 2.961 -2.110 -1.890
H -0.167 -1.193 -0.813
H 1.823 0.491 1.958
N -2.261 0.344 0.660
H 2.962 -0.440 -1.333
C 2.990 -1.481 -1.001
H 1.491 -2.782 -0.142
O -4.740 3.401 -3.147
H -3.086 0.366 1.248
C -3.553 2.819 -1.494
H 1.316 -0.709 3.148
H 0.929 0.167 -0.512
S -0.935 0.694 1.591
O -1.377 0.640 2.948
C 0.145 -0.675 1.297
H -4.307 0.018 -0.845
H 4.414 -2.771 -0.011
H 5.137 -1.268 -0.578
SMILES: O=S(=O)(N[C@H]1Cc2nonc2N1)[C@@H]1C[C@@H]2CCC[C@@H]2C1

29
C7H17BrN4
H 1.799 -1.613 0.036
H 3.843 0.114 1.667
C 1.204 0.345 0.675
C -1.059 0.026 -0.444
N -3.197 0.366 0.741
N -1.067 1.400 -0.952
H -1.704 1.937 -0.372
N 1.884 0.213 1.961
H -0.910 -0.806 -2.430
C -0.381 -0.876 -1.477
C -2.480 -0.498 -0.196
H -1.464 1.411 -1.885
H -0.336 -0.991 1.316
H 1.171 0.485 -2.095
N 3.182 0.801 1.999
H 1.341 0.690 2.668
H 2.884 -0.334 -0.510
C 1.077 -0.504 -1.656
H -0.715 0.717 1.564
H -4.194 0.239 0.649
H -2.425 -1.542 0.134
H 1.274 1.376 0.297
Br 1.892 -1.698 -2.978
H -0.442 -1.916 -1.147
C 1.837 -0.591 -0.349
C -0.266 0.004 0.866
H -2.963 0.130 1.696
H -3.015 -0.483 -1.147
H 3.230 1.598 1.368
SMILES: NC[C@]1(N)C[C@H](Br)C[C@H](NN)C1